Calculated heats of reaction (gas phase, 298.15 K, machine-learned potential, ±2 kJ/mol)

{"reaction": "Fc1nc(Cl)c[nH]1 + ClCl (chlorine) -> Fc1nc(Cl)c(Cl)[nH]1 + Cl (hydrogen chloride)", "heat_of_reaction_kj_per_mol": -102.8}
{"reaction": "Fc1nc(S)c[nH]1 + O[N+](=O)[O-] (nitric acid) -> O=[N+]([O-])c1[nH]c(F)nc1S + O (water)", "heat_of_reaction_kj_per_mol": -122.1}
{"reaction": "N#Cc1c[nH]c(F)n1 + O (water) -> NC(=O)c1c[nH]c(F)n1", "heat_of_reaction_kj_per_mol": -99.8}
{"reaction": "N#Cc1c[nH]c(N)n1 + C (methane) -> C#N (hydrogen cyanide) + Cc1c[nH]c(N)n1", "heat_of_reaction_kj_per_mol": 32.6}
{"reaction": "N#Cc1c[nH]c(S)n1 + C (methane) -> C#N (hydrogen cyanide) + Cc1c[nH]c(S)n1", "heat_of_reaction_kj_per_mol": 27.3}
{"reaction": "N#Cc1nc(N)c[nH]1 + ClCl (chlorine) -> N#Cc1nc(N)c(Cl)[nH]1 + Cl (hydrogen chloride)", "heat_of_reaction_kj_per_mol": -107.4}